Conformers (computed, gas phase, atoms numbered as in the SMILES, hydrogens last, machine-learned potential, ±0.1 kcal/mol)

O=C(CCl)CC(=O)B(O)O:

conformer: shape | ΔE (kcal/mol)
1: O1-C2-C3-Cl4 -151°; O1-C2-C5-C6 -120°; C2-C5-C6-O7 9°; C5-C6-B8-O9 1°; C6-B8-O9-H15 180° | 0.00
2: O1-C2-C3-Cl4 -151°; O1-C2-C5-C6 -123°; C2-C5-C6-O7 17°; C5-C6-B8-O9 2°; C6-B8-O9-H15 179° | 0.00
3: O1-C2-C3-Cl4 146°; O1-C2-C5-C6 20°; C2-C5-C6-O7 -121°; C5-C6-B8-O9 10°; C6-B8-O9-H15 180° | 0.55
4: O1-C2-C3-Cl4 -151°; O1-C2-C5-C6 -121°; C2-C5-C6-O7 15°; C5-C6-B8-O9 -174°; C6-B8-O9-H15 -180° | 6.94

CC[C@H]1CCCC[C@H]2[C@@H]1S[C@H](S(C)(=O)=O)C[C@@H]2S(N)(=O)=O:

1: C1-C2-C3-C4 173°; S10-C11-S12-C13 -57°; C16-C17-S18-N19 63°; C17-S18-N19-H45 -117° | 0.00
2: C1-C2-C3-C4 174°; S10-C11-S12-C13 57°; C16-C17-S18-N19 179°; C17-S18-N19-H45 119° | 0.20
3: C1-C2-C3-C4 66°; S10-C11-S12-C13 48°; C16-C17-S18-N19 56°; C17-S18-N19-H45 -114° | 1.43
4: C1-C2-C3-C4 169°; S10-C11-S12-C13 -66°; C16-C17-S18-N19 174°; C17-S18-N19-H45 -112° | 1.83
5: C1-C2-C3-C4 157°; S10-C11-S12-C13 49°; C16-C17-S18-N19 -65°; C17-S18-N19-H45 114° | 2.59

CC[C@H]1CCCC[C@@H]2[C@H]1S[C@@H](S(C)(=O)=O)C[C@H]2S(N)(=O)=O:

1: C1-C2-C3-C4 176°; S10-C11-S12-C13 -54°; C16-C17-S18-N19 59°; C17-S18-N19-H45 122° | 0.00
2: C1-C2-C3-C4 175°; S10-C11-S12-C13 180°; C16-C17-S18-N19 101°; C17-S18-N19-H45 140°; C7 on C8 axial; C3 on C9 equatorial; S12 on C11 axial; S18 on C17 axial; hydrogen bond N19-H···O14 1.97 Å | 1.42
3: C1-C2-C3-C4 55°; S10-C11-S12-C13 -56°; C16-C17-S18-N19 60°; C17-S18-N19-H45 122° | 1.78
4: C1-C2-C3-C4 59°; S10-C11-S12-C13 -57°; C16-C17-S18-N19 57°; C17-S18-N19-H45 124° | 2.62
5: C1-C2-C3-C4 58°; S10-C11-S12-C13 -56°; C16-C17-S18-N19 -64°; C17-S18-N19-H45 -118° | 2.82

OC[C@H](O)/C=C/c1ccc(F)cc1:

1: H14-O1-C2-C3 50°; O1-C2-C3-O4 -58°; C2-C3-O4-H18 178°; C2-C3-C5-C6 -121°; C5-C6-C7-C8 163° | 0.00
2: H14-O1-C2-C3 -54°; O1-C2-C3-O4 60°; C2-C3-O4-H18 -167°; C2-C3-C5-C6 -128°; C5-C6-C7-C8 166° | 0.09
3: H14-O1-C2-C3 62°; O1-C2-C3-O4 55°; C2-C3-O4-H18 -35°; C2-C3-C5-C6 116°; C5-C6-C7-C8 -173°; hydrogen bond O4-H···O1 2.22 Å | 0.20
4: H14-O1-C2-C3 168°; O1-C2-C3-O4 -59°; C2-C3-O4-H18 47°; C2-C3-C5-C6 118°; C5-C6-C7-C8 168°; hydrogen bond O4-H···O1 2.23 Å | 0.56
5: H14-O1-C2-C3 168°; O1-C2-C3-O4 -59°; C2-C3-O4-H18 47°; C2-C3-C5-C6 118°; C5-C6-C7-C8 -169°; hydrogen bond O4-H···O1 2.24 Å | 0.56

OC[C@H](O)/C=C\c1ccc(F)cc1:

1: H14-O1-C2-C3 50°; O1-C2-C3-O4 -59°; C2-C3-O4-H18 171°; C2-C3-C5-C6 -111°; C5-C6-C7-C8 -143° | 0.00
2: H14-O1-C2-C3 45°; O1-C2-C3-O4 -54°; C2-C3-O4-H18 -86°; C2-C3-C5-C6 -150°; C5-C6-C7-C8 -32°; hydrogen bond O1-H···O4 2.25 Å | 0.46
3: H14-O1-C2-C3 169°; O1-C2-C3-O4 -57°; C2-C3-O4-H18 44°; C2-C3-C5-C6 -144°; C5-C6-C7-C8 -37°; hydrogen bond O4-H···O1 2.19 Å | 0.55
4: H14-O1-C2-C3 -77°; O1-C2-C3-O4 -53°; C2-C3-O4-H18 38°; C2-C3-C5-C6 -144°; C5-C6-C7-C8 -37°; hydrogen bond O4-H···O1 2.21 Å | 0.55
5: H14-O1-C2-C3 -66°; O1-C2-C3-O4 180°; C2-C3-O4-H18 178°; C2-C3-C5-C6 -112°; C5-C6-C7-C8 -143° | 0.92

CO[C@H]1COCS[C@H]1CCc1nncnc1F:

1: C1-O2-C3-C4 169°; S7-C8-C9-C10 -66°; C8-C9-C10-C11 -179°; C9-C10-C11-N12 103°; O2 on C3 equatorial; C9 on C8 axial | 0.00
2: C1-O2-C3-C4 88°; S7-C8-C9-C10 -84°; C8-C9-C10-C11 57°; C9-C10-C11-N12 -108°; O2 on C3 equatorial; C9 on C8 axial | 0.13
3: C1-O2-C3-C4 60°; S7-C8-C9-C10 179°; C8-C9-C10-C11 59°; C9-C10-C11-N12 -101°; O2 on C3 axial; C9 on C8 equatorial | 0.73
4: C1-O2-C3-C4 60°; S7-C8-C9-C10 179°; C8-C9-C10-C11 174°; C9-C10-C11-N12 -96°; O2 on C3 axial; C9 on C8 equatorial | 2.12
5: C1-O2-C3-C4 60°; S7-C8-C9-C10 -179°; C8-C9-C10-C11 63°; C9-C10-C11-N12 65°; O2 on C3 axial; C9 on C8 equatorial | 2.18